Reaction enthalpies from bond strengths, calculated (isolated molecules, 298.15 K, bond dissociation enthalpies in kJ/mol, from a machine-learned potential, ±2 kJ/mol)

C=CCC1NC1c1ccccc1 + CCl → C + C=CC(Cl)C1NC1c1ccccc1
Broken: H-C in C=CCC1NC1c1ccccc1 351, C-Cl in CCl 350
Formed: H-C in C 438, C-Cl in C=CC(Cl)C1NC1c1ccccc1 287
ΔH = 701 - 725 = -24 kJ/mol

CC(=O)OC=CCN(C)C + ClCl → Cl + CC(=O)OC=CC(Cl)N(C)C
Broken: H-C in CC(=O)OC=CCN(C)C 328, Cl-Cl in ClCl 242
Formed: H-Cl in Cl 431, C-Cl in CC(=O)OC=CC(Cl)N(C)C 282
ΔH = 570 - 713 = -143 kJ/mol